Computed isomers (gas phase, 298.15 K)

**C14H28ClNOSi (±0.012 eV)**

isomer	relative enthalpy (eV)
C[Si](C)(CCO)[C@]1(CCCl)CC[C@H]2CCN[C@@H]2C1	0.000
C[Si](C)(CCO)[C@]1(CCCl)CC[C@@H]2CCN[C@H]2C1	0.036
C[Si](C)(CCO)[C@]1(CCCl)CC[C@H]2CCN[C@H]2C1	0.080
C[Si](C)(CCO)[C@]1(CCCl)CC[C@@H]2CCN[C@@H]2C1	0.017

**C8H16N2O2S (±0.01 eV)**

isomer	relative enthalpy (eV)
CS[C@H]1CC[C@]2(C)NO[C@@H](NO)[C@H]12	0.000
CS[C@H]1CC[C@]2(C)NO[C@H](NO)[C@H]12	0.138
CS[C@H]1CC[C@]2(C)NO[C@@H](NO)[C@@H]12	0.871
CS[C@H]1CC[C@]2(C)NO[C@H](NO)[C@@H]12	0.755

**C12H13N (±0.02 eV)**

isomer	relative enthalpy (eV)
C=CCCc1cccc(CC#N)c1	0.168
C=C(C)Cc1cccc(CC#N)c1	0.000

**C9H14F3NO (±0.01 eV)**

isomer	relative enthalpy (eV)
FC(F)(F)O[C@]12CCC[C@H]1CCNC2	0.000
FC(F)(F)O[C@]12CCC[C@@H]1CCNC2	0.059

**C6H9FN2O2 (±0.009 eV)**

isomer	relative enthalpy (eV)
CC(=O)N/C=N\C(=O)CCF	0.000
CC(=O)N/C=N/C(=O)CCF	0.054

**C10H12OS2 (±0.01 eV)**

isomer	relative enthalpy (eV)
C=C[C@H](S/C=C\SC)c1ccco1	0.000
C=C[C@H](S/C=C/SC)c1ccco1	0.017